Electron affinities of radicals, computed (isolated molecules, 298.15 K, machine-learned potential, ±0.6 kcal/mol)

| radical | anion | electron affinity (kcal/mol) |
| --- | --- | --- |
| C#CC[C](C(=O)O)c1ccc([N+](=O)[O-])cc1 | C#CC[C-](C(=O)O)c1ccc([N+](=O)[O-])cc1 | 67.9 |
| [C]#CCC(C(=O)O)c1ccc([N+](=O)[O-])cc1 | [C-]#CCC(C(=O)O)c1ccc([N+](=O)[O-])cc1 | 92.4 |
| C#CCC(C([O])=O)c1ccc([N+](=O)[O-])cc1 | C#CCC(C(=O)[O-])c1ccc([N+](=O)[O-])cc1 | 96.7 |